## Calculated enthalpies of isomers of C13H14O (gas phase, 298.15 K, machine-learned potential, ±3 kJ/mol)

| isomer | ΔH relative to the lowest isomer listed (kJ/mol) |
| --- | --- |
| O=C[C@H]1CCC=C[C@@H]1c1ccccc1 | 0 |
| CC(=O)CC=C=CCc1ccccc1 | 99 |
| C=C(C)C=C=Cc1ccc(OC)cc1 | 166 |
| CC#Cc1cccc(/C=C/COC)c1 | 191 |
| COc1ccc(C#CCC2CC2)cc1 | 222 |
| COc1ccc([C@H]2C=C2C2CC2)cc1 | 292 |